Torsional energies (computed, isolated molecules, the rest relaxed at each angle, atoms numbered as in the SMILES, hydrogens last, machine-learned potential, ±0.4 kJ/mol):

N#CC/C=C/C=N/Br:

C4-C5-C6-N7 angle (degrees): relative energy (kJ/mol)
- 0: 12.2
- 15: 11.7
- 30: 11.8
- 45: 13.8
- 60: 18.0
- 75: 23.1
- 90: 27.0
- 105: 27.1
- 120: 21.9
- 135: 13.9
- 150: 6.5
- 165: 1.6
- 180: 0.0
- 195: 1.6
- 210: 6.5
- 225: 13.9
- 240: 21.9
- 255: 27.1
- 270: 27.0
- 285: 23.1
- 300: 18.0
- 315: 13.8
- 330: 11.8
- 345: 11.7

N#CC[C@@H]1CCC=C[C@@H]1C1CCC1:

C2-C3-C4-C5 angle (degrees): relative energy (kJ/mol)
- 0: 19.6
- 15: 13.9
- 30: 6.7
- 45: 3.8
- 60: 8.3
- 75: 20.0
- 90: 33.4
- 105: 45.0
- 120: 44.8
- 135: 34.6
- 150: 19.5
- 165: 6.3
- 180: 0.0
- 195: 1.5
- 210: 8.3
- 225: 15.5
- 240: 18.0
- 255: 14.3
- 270: 7.2
- 285: 1.7
- 300: 0.8
- 315: 5.2
- 330: 12.6
- 345: 18.8

N#C[C@@H]1C=CCC[C@@H]1[N+](=O)[O-]:

C7-C8-N9-O10 angle (degrees): relative energy (kJ/mol)
- 0: 0.0
- 15: 0.4
- 30: 1.1
- 45: 1.9
- 60: 3.6
- 75: 6.3
- 90: 8.7
- 105: 9.2
- 120: 7.9
- 135: 5.6
- 150: 3.0
- 165: 0.8
- 180: 0.0
- 195: 0.5
- 210: 1.2
- 225: 2.1
- 240: 3.8
- 255: 6.2
- 270: 8.5
- 285: 9.3
- 300: 8.0
- 315: 5.5
- 330: 2.8
- 345: 0.7

COC[C@@H]1CC(=O)N1:

O2-C3-C4-C5 angle (degrees): relative energy (kJ/mol)
- 0: 19.0
- 15: 13.5
- 30: 8.2
- 45: 6.0
- 60: 8.2
- 75: 14.2
- 90: 20.7
- 105: 23.0
- 120: 18.6
- 135: 9.9
- 150: 2.6
- 165: 0.0
- 180: 1.7
- 195: 6.9
- 210: 13.3
- 225: 17.6
- 240: 16.6
- 255: 11.3
- 270: 6.1
- 285: 4.0
- 300: 6.1
- 315: 11.6
- 330: 17.9
- 345: 21.0